Computed proton affinities (gas phase, 298.15 K, ±0.5 kcal/mol):

**NNC1CNC(NO)N1**

ion formed: atom; proton affinity (kcal/mol)
NNC1C[NH2+]C(NO)N1: N; 232.5
NNC1CNC([NH2+]O)N1: N; 231.7
[NH3+]NC1CNC(NO)N1: N; 231.4
NNC1CNC(NO)[NH2+]1: N; 228.1
N[NH2+]C1CNC(NO)N1: N; 227.3

**CN(C)c1nc(O)co1**

CN(C)c1[nH+]c(O)co1: N; 223.8
C[NH+](C)c1nc(O)co1: N; 207.5
CN(C)c1nc([OH2+])co1: O; 177.7

**CN(C)Cc1cc(C=O)c(NC(=O)CO)c(Cl)n1**

C[NH+](C)Cc1cc(C=O)c(NC(=O)CO)c(Cl)n1: N; 235.2
CN(C)Cc1cc(C=O)c(NC(=O)CO)c(Cl)[nH+]1: N; 226.8
CN(C)Cc1cc(C=O)c(NC(=[OH+])CO)c(Cl)n1: O; 213.8